# Proton affinities (computed, isolated molecules, 298.15 K, from a machine-learned potential, ±2 kJ/mol)

## CC(C)C1CNCCO1

ion formed	atom	proton affinity (kJ/mol)
CC(C)C1C[NH2+]CCO1	N	937
CC(C)C1CNCC[OH+]1	O	846

## CN(C)CNC(=O)CO

ion formed	atom	proton affinity (kJ/mol)
C[NH+](C)CNC(=O)CO	N	975

## NC(S)C(=O)NCCO

ion formed	atom	proton affinity (kJ/mol)
NC(S)C(=[OH+])NCCO	O	925
[NH3+]C(S)C(=O)NCCO	N	919
NC([SH2+])C(=O)NCCO	S	833

## O=C=CC(F)(F)F

ion formed	atom	proton affinity (kJ/mol)
[OH+]=C=CC(F)(F)F	O	593

## [O-][N+]#Cc1ccncc1

ion formed	atom	proton affinity (kJ/mol)
[O-][N+]#Cc1cc[nH+]cc1	N	902

## CSCCCS(C)(=O)=O

ion formed	atom	proton affinity (kJ/mol)
C[SH+]CCCS(C)(=O)=O	S	879
CSCCCS(C)(=O)=[OH+]	O	877

## NC(=O)C1CC(N)CO1

ion formed	atom	proton affinity (kJ/mol)
NC(=O)C1CC([NH3+])CO1	N	965

## CCCC(=O)N(C)C

ion formed	atom	proton affinity (kJ/mol)
CCCC(=[OH+])N(C)C	O	925